**Calculated conformers (isolated molecules, atoms numbered as in the SMILES, hydrogens last, ±0.4 kJ/mol)**

**CN(CC1CC1)C(=O)CC(C)(C)C**

| conformer | shape | energy above the lowest (kJ/mol) |
| --- | --- | --- |
| 1 | C1-N2-C3-C4 -75°; N2-C3-C4-C5 -149°; C1-N2-C7-O8 173°; N2-C7-C9-C10 101°; C7-C9-C10-C11 -58° | 0.0 |
| 2 | C1-N2-C3-C4 69°; N2-C3-C4-C5 148°; C1-N2-C7-O8 -172°; N2-C7-C9-C10 -178°; C7-C9-C10-C11 60° | 0.8 |
| 3 | C1-N2-C3-C4 86°; N2-C3-C4-C5 -86°; C1-N2-C7-O8 -170°; N2-C7-C9-C10 -101°; C7-C9-C10-C11 60° | 1.8 |
| 4 | C1-N2-C3-C4 -75°; N2-C3-C4-C5 87°; C1-N2-C7-O8 -5°; N2-C7-C9-C10 -179°; C7-C9-C10-C11 179° | 2.3 |
| 5 | C1-N2-C3-C4 78°; N2-C3-C4-C5 -156°; C1-N2-C7-O8 -168°; N2-C7-C9-C10 98°; C7-C9-C10-C11 177° | 3.4 |

**CC#C[C@@H](CO)CCO**

| conformer | shape | energy above the lowest (kJ/mol) |
| --- | --- | --- |
| 1 | C3-C4-C5-O6 51°; C4-C5-O6-H16 -53°; C3-C4-C7-C8 -62°; C4-C7-C8-O9 -75°; C7-C8-O9-H21 71°; hydrogen bond O9-H···O6 1.87 Å | 0.0 |
| 2 | C3-C4-C5-O6 176°; C4-C5-O6-H16 -79°; C3-C4-C7-C8 -68°; C4-C7-C8-O9 -79°; C7-C8-O9-H21 176°; hydrogen bond O6-H···O9 2.03 Å | 4.0 |
| 3 | C3-C4-C5-O6 -165°; C4-C5-O6-H16 -69°; C3-C4-C7-C8 171°; C4-C7-C8-O9 79°; C7-C8-O9-H21 175°; hydrogen bond O6-H···O9 1.84 Å | 7.5 |
| 4 | C3-C4-C5-O6 64°; C4-C5-O6-H16 -57°; C3-C4-C7-C8 -178°; C4-C7-C8-O9 -54°; C7-C8-O9-H21 -179° | 9.5 |
| 5 | C3-C4-C5-O6 -58°; C4-C5-O6-H16 53°; C3-C4-C7-C8 65°; C4-C7-C8-O9 62°; C7-C8-O9-H21 68° | 9.6 |

**CC(=O)/C=C\[C@@H](O)Cc1ccccc1**

| conformer | shape | energy above the lowest (kJ/mol) |
| --- | --- | --- |
| 1 | C1-C2-C4-C5 -169°; C4-C5-C6-O7 156°; C5-C6-O7-H21 177°; C5-C6-C8-C9 178°; C6-C8-C9-C10 97° | 0.0 |
| 2 | C1-C2-C4-C5 161°; C4-C5-C6-O7 72°; C5-C6-O7-H21 -70°; C5-C6-C8-C9 61°; C6-C8-C9-C10 71°; hydrogen bond O7-H···O3 1.98 Å | 2.0 |
| 3 | C1-C2-C4-C5 163°; C4-C5-C6-O7 70°; C5-C6-O7-H21 -69°; C5-C6-C8-C9 -55°; C6-C8-C9-C10 113°; hydrogen bond O7-H···O3 1.94 Å | 4.1 |
| 4 | C1-C2-C4-C5 160°; C4-C5-C6-O7 73°; C5-C6-O7-H21 -72°; C5-C6-C8-C9 171°; C6-C8-C9-C10 83°; hydrogen bond O7-H···O3 1.98 Å | 4.6 |
| 5 | C1-C2-C4-C5 178°; C4-C5-C6-O7 -41°; C5-C6-O7-H21 60°; C5-C6-C8-C9 56°; C6-C8-C9-C10 -101°; hydrogen bond O7-H···O3 1.80 Å | 4.6 |

**Nc1ccc(CC[C@@H](Cl)C(=O)O)cc1**

| conformer | shape | energy above the lowest (kJ/mol) |
| --- | --- | --- |
| 1 | H15-N1-C2-C3 27°; C4-C5-C6-C7 109°; C5-C6-C7-C8 -56°; C6-C7-C8-Cl9 176°; C7-C8-C10-O11 -22° | 0.0 |
| 2 | H15-N1-C2-C3 -156°; C4-C5-C6-C7 77°; C5-C6-C7-C8 59°; C6-C7-C8-Cl9 65°; C7-C8-C10-O11 118° | 0.4 |
| 3 | H15-N1-C2-C3 -157°; C4-C5-C6-C7 70°; C5-C6-C7-C8 57°; C6-C7-C8-Cl9 63°; C7-C8-C10-O11 60° | 3.1 |
| 4 | H15-N1-C2-C3 -156°; C4-C5-C6-C7 -106°; C5-C6-C7-C8 72°; C6-C7-C8-Cl9 172°; C7-C8-C10-O11 132° | 4.1 |
| 5 | H15-N1-C2-C3 27°; C4-C5-C6-C7 107°; C5-C6-C7-C8 -70°; C6-C7-C8-Cl9 -61°; C7-C8-C10-O11 -127° | 4.5 |

**CN(C)[C@@H]1N[C@@H]1C(=O)O**

| conformer | shape | energy above the lowest (kJ/mol) |
| --- | --- | --- |
| 1 | C1-N2-C4-N5 -75°; N5-C6-C7-O8 133°; C6-C7-O9-H19 -9°; hydrogen bond O9-H···N2 1.81 Å | 0.0 |
| 2 | C1-N2-C4-N5 162°; N5-C6-C7-O8 131°; C6-C7-O9-H19 -16°; hydrogen bond O9-H···N2 1.76 Å | 6.3 |
| 3 | C1-N2-C4-N5 -79°; N5-C6-C7-O8 1°; C6-C7-O9-H19 -179° | 8.6 |
| 4 | C1-N2-C4-N5 -79°; N5-C6-C7-O8 -171°; C6-C7-O9-H19 -178° | 12.4 |
| 5 | C1-N2-C4-N5 160°; N5-C6-C7-O8 -163°; C6-C7-O9-H19 -178° | 19.1 |

**CN(C)[C@@H]1N[C@H]1C(=O)O**

| conformer | shape | energy above the lowest (kJ/mol) |
| --- | --- | --- |
| 1 | C1-N2-C4-N5 -75°; N5-C6-C7-O8 19°; C6-C7-O9-H19 -179° | 0.0 |
| 2 | C1-N2-C4-N5 35°; N5-C6-C7-O8 17°; C6-C7-O9-H19 -179° | 0.1 |
| 3 | C1-N2-C4-N5 -85°; N5-C6-C7-O8 -177°; C6-C7-O9-H19 -7°; hydrogen bond O9-H···N5 1.99 Å | 3.5 |
| 4 | C1-N2-C4-N5 45°; N5-C6-C7-O8 18°; C6-C7-O9-H19 -179° | 3.9 |
| 5 | C1-N2-C4-N5 159°; N5-C6-C7-O8 -158°; C6-C7-O9-H19 178° | 7.0 |